Reaction thermochemistry, computed (isolated molecules, 298.15 K, from a machine-learned potential, ±2 kJ/mol)

reaction: type | reaction enthalpy (kJ/mol) | Gibbs energy of reaction (kJ/mol)
C=CCC1C=COC1 + Br (hydrogen bromide) ⇌ BrCCCC1C=COC1: addition of hydrogen bromide to the C=C bond | -70.6 | -23.9
C=CCC1C=COC1 + O (water) ⇌ C=CCC1COC(O)C1: addition of water to the C=C bond | -66.1 | -19.1
C=CCC1C=COC1 + BrBr (bromine) ⇌ C=CCC1COC(Br)C1Br: addition of bromine to the C=C bond | -124.3 | -75.1
C=CCC1C=COC1 + O (water) ⇌ CC(O)CC1C=COC1: addition of water to the C=C bond | -52.0 | -4.2
C=CCC1C=COC1 + ClCl (chlorine) ⇌ C=CCC1C=COC1Cl + Cl (hydrogen chloride): chlorination of a saturated carbon | -137.8 | -132.6
C=CCC1C=COC1 + Br (hydrogen bromide) ⇌ CC(Br)CC1C=COC1: addition of hydrogen bromide to the C=C bond | -84.1 | -37.2
C=CCC1C=COC1 + C (methane) ⇌ C=CC (propene) + CC1C=COC1: exchange of groups with methane | 11.7 | 2.7
C=CCC1C=COC1 + Cl (hydrogen chloride) ⇌ ClCCCC1C=COC1: addition of hydrogen chloride to the C=C bond | -61.5 | -16.6
CCC1CN(C(C)=O)C1 + ClCl (chlorine) ⇌ CCC1CN(C(=O)CCl)C1 + Cl (hydrogen chloride): chlorination of a saturated carbon | -104.3 | -100.6
CCC1CN(C(C)=O)C1 + C (methane) ⇌ CC (ethane) + CC(=O)N1CC(C)C1: exchange of groups with methane | 12.4 | 8.8
CCC1CN(C(C)=O)C1 + ClCl (chlorine) ⇌ CCC1(Cl)CN(C(C)=O)C1 + Cl (hydrogen chloride): chlorination of a saturated carbon | -132.0 | -127.7
NC(=O)C1CCC(F)C1 + ClCl (chlorine) ⇌ NC(=O)C1(Cl)CCC(F)C1 + Cl (hydrogen chloride): chlorination of a saturated carbon | -126.3 | -120.9
NC(=O)C1CCC(F)C1 + O (water) ⇌ N (ammonia) + O=C(O)C1CCC(F)C1: hydrolysis of the C(=O)-N bond | 4.7 | 6.8
NC(=O)C1CCC(F)C1 + C (methane) ⇌ CC1CCC(F)C1 + NC=O (formamide): exchange of groups with methane | 37.9 | 28.5
NC(=O)C1CCC(F)C1 + ClCl (chlorine) ⇌ NC(=O)C1CC(F)CC1Cl + Cl (hydrogen chloride): chlorination of a saturated carbon | -125.9 | -121.4
N=CCCN + C (methane) ⇌ CC=N + CCN (ethylamine): exchange of groups with methane | 15.6 | 5.7
N=CCCN + C (methane) ⇌ C=N + CCCN: exchange of groups with methane | 38.7 | 30.0
N=CCCN + ClCl (chlorine) ⇌ N=CCC(N)Cl + Cl (hydrogen chloride): chlorination of a saturated carbon | -146.9 | -145.7
N=CCCN + ClCl (chlorine) ⇌ N=CC(Cl)CN + Cl (hydrogen chloride): chlorination of a saturated carbon | -125.3 | -122.9
N=CCCN + [H][H] (hydrogen) ⇌ NCCCN: hydrogenation of the C=N bond | -90.7 | -54.5
O=CCC=CS + Cl (hydrogen chloride) ⇌ O=CCC(Cl)CS: addition of hydrogen chloride to the C=C bond | -60.5 | -16.5
O=CCC=CS + O (water) ⇌ O=CCC(O)CS: addition of water to the C=C bond | -51.8 | -4.2
O=CCC=CS + C=CC=C (1,3-butadiene) ⇌ O=CCC1CC=CCC1S: Diels-Alder reaction with 1,3-butadiene | -166.6 | -106.1
O=CCC=CS + Br (hydrogen bromide) ⇌ O=CCCC(S)Br: addition of hydrogen bromide to the C=C bond | -65.2 | -20.5
O=CCC=CS + O (water) ⇌ O=CCCC(O)S: addition of water to the C=C bond | -49.9 | -3.7
O=CCC=CS + OO (hydrogen peroxide) ⇌ O=C(O)CC=CS + O (water): oxidation of the C(=O)-H group with hydrogen peroxide | -370.0 | -364.0
O=CCC=CS + CO (methanol) ⇌ COC(O)CC=CS: addition of methanol to the carbonyl group | -55.5 | -3.4
O=CCC=CS + C (methane) ⇌ CC=CS + CC=O (acetaldehyde): exchange of groups with methane | 9.0 | -2.0
NC(=O)CC#CCS + C (methane) ⇌ CC#CCC(N)=O + CS (methanethiol): exchange of groups with methane | 6.0 | -4.9
NC(=O)CC#CCS + [H][H] (hydrogen) ⇌ NC(=O)CC=CCS: hydrogenation of the C#C bond to C=C | -166.9 | -128.4
NC(=O)CC#CCS + ClCl (chlorine) ⇌ NC(=O)C(Cl)C#CCS + Cl (hydrogen chloride): chlorination of a saturated carbon | -93.6 | -91.7
NC(=O)CC#CCS + C (methane) ⇌ C#CCC(N)=O + CCS: exchange of groups with methane | 21.0 | 14.2
NC(=O)CC#CCS + O (water) ⇌ N (ammonia) + O=C(O)CC#CCS: hydrolysis of the C(=O)-N bond | 18.0 | 18.0
NC(=O)CC#CCS + ClCl (chlorine) ⇌ NC(=O)CC#CC(S)Cl + Cl (hydrogen chloride): chlorination of a saturated carbon | -103.2 | -100.1
CC(C=O)C[N+](=O)[O-] + ClCl (chlorine) ⇌ O=CC(CCl)C[N+](=O)[O-] + Cl (hydrogen chloride): chlorination of a saturated carbon | -111.8 | -108.7
CC(C=O)C[N+](=O)[O-] + [H][H] (hydrogen) ⇌ CC(CO)C[N+](=O)[O-]: hydrogenation of the C=O bond | -80.0 | -39.3
CC(C=O)C[N+](=O)[O-] + OO (hydrogen peroxide) ⇌ CC(C[N+](=O)[O-])C(=O)O + O (water): oxidation of the C(=O)-H group with hydrogen peroxide | -368.3 | -362.2
CC(C=O)C[N+](=O)[O-] + ClCl (chlorine) ⇌ CC(Cl)(C=O)C[N+](=O)[O-] + Cl (hydrogen chloride): chlorination of a saturated carbon | -114.8 | -109.9
CC(C=O)C[N+](=O)[O-] + CO (methanol) ⇌ COC(O)C(C)C[N+](=O)[O-]: addition of methanol to the carbonyl group | -52.2 | 3.4
CC(C=O)C[N+](=O)[O-] + 3 [H][H] (hydrogen) ⇌ CC(C=O)CN + 2 O (water): reduction of the nitro group with hydrogen | -435.7 | -419.7
CC(C=O)C[N+](=O)[O-] + C (methane) ⇌ CCC=O (propanal) + CC[N+](=O)[O-]: exchange of groups with methane | 11.5 | 2.0
CC(C=O)C[N+](=O)[O-] + C#N (hydrogen cyanide) ⇌ CC(C[N+](=O)[O-])C(O)C#N: addition of hydrogen cyanide to the carbonyl group | -54.6 | -7.4
C#CC(Cl)CO ⇌ C#CC(Cl)C=O + [H][H] (hydrogen): loss of hydrogen from the alcohol | 94.1 | 55.5
C#CC(Cl)CO + ClCl (chlorine) ⇌ C#CC(Cl)(Cl)CO + Cl (hydrogen chloride): chlorination of a saturated carbon | -99.9 | -96.9
C#CC(Cl)CO + C (methane) ⇌ C#CC(C)Cl + CO (methanol): exchange of groups with methane | 27.2 | 18.4
C#CC(Cl)CO + C (methane) ⇌ C#CCCl (chloromethylacetylene) + CCO (ethanol): exchange of groups with methane | 27.4 | 17.6
C#CC(Cl)CO ⇌ C#CC=CO + Cl (hydrogen chloride): loss of hydrogen chloride | 14.6 | -28.8
C#CC(Cl)CO + ClCl (chlorine) ⇌ C#CC(Cl)C(O)Cl + Cl (hydrogen chloride): chlorination of a saturated carbon | -128.5 | -125.9
C#CC(Cl)CO ⇌ C#CC(=C)Cl + O (water): loss of water | 33.7 | -12.8
C#CC(Cl)CO + [H][H] (hydrogen) ⇌ C=CC(Cl)CO: hydrogenation of the C#C bond to C=C | -182.4 | -145.3